## Conformers (calculated, isolated molecules, atoms numbered as in the SMILES, hydrogens last, from a machine-learned potential, ±0.1 kcal/mol)

### CC(C)(C)[C@H]1C[C@@H](O)c2n[nH]c(C#Cc3ncsn3)c21

conformer,shape,energy above the lowest (kcal/mol)
1,C1-C2-C5-C6 63°; C6-C7-O8-H34 169°,0.00
2,C1-C2-C5-C6 -72°; C6-C7-O8-H34 168°,0.57
3,C1-C2-C5-C6 49°; C6-C7-O8-H34 167°,0.58

### CC(=O)NN(C(=O)Nc1cccnc1)[C@]1(C)c2nnncc2[C@H]1Br

conformer,shape,energy above the lowest (kcal/mol)
1,C1-C2-N4-N5 -165°; C2-N4-N5-C6 117°; N4-N5-C6-O7 -6°; N5-C6-N8-C9 -179°; C6-N8-C9-C10 2°; hydrogen bond N8-H···N18 1.97 Å,0.00
2,C1-C2-N4-N5 161°; C2-N4-N5-C6 89°; N4-N5-C6-O7 -173°; N5-C6-N8-C9 -179°; C6-N8-C9-C10 -7°,0.34
3,C1-C2-N4-N5 165°; C2-N4-N5-C6 -67°; N4-N5-C6-O7 -19°; N5-C6-N8-C9 178°; C6-N8-C9-C10 -14°,1.45
4,C1-C2-N4-N5 167°; C2-N4-N5-C6 84°; N4-N5-C6-O7 -162°; N5-C6-N8-C9 -179°; C6-N8-C9-C10 175°,2.53
5,C1-C2-N4-N5 -175°; C2-N4-N5-C6 -87°; N4-N5-C6-O7 -135°; N5-C6-N8-C9 -175°; C6-N8-C9-C10 5°; hydrogen bond N8-H···O3 1.96 Å,3.36

### CC(=O)NN(C(=O)Nc1cccnc1)[C@]1(C)c2nnncc2[C@@H]1Br

conformer,shape,energy above the lowest (kcal/mol)
1,C1-C2-N4-N5 164°; C2-N4-N5-C6 103°; N4-N5-C6-O7 -180°; N5-C6-N8-C9 -180°; C6-N8-C9-C10 -8°,0.00
2,C1-C2-N4-N5 -178°; C2-N4-N5-C6 -86°; N4-N5-C6-O7 -139°; N5-C6-N8-C9 -176°; C6-N8-C9-C10 10°; hydrogen bond N8-H···O3 1.99 Å,2.92
3,C1-C2-N4-N5 162°; C2-N4-N5-C6 -95°; N4-N5-C6-O7 -7°; N5-C6-N8-C9 171°; C6-N8-C9-C10 -4°; hydrogen bond N8-H···N18 2.14 Å,3.31
4,C1-C2-N4-N5 160°; C2-N4-N5-C6 -93°; N4-N5-C6-O7 -8°; N5-C6-N8-C9 168°; C6-N8-C9-C10 -180°; hydrogen bond N8-H···N18 2.14 Å,3.73
5,C1-C2-N4-N5 180°; C2-N4-N5-C6 -85°; N4-N5-C6-O7 -140°; N5-C6-N8-C9 -178°; C6-N8-C9-C10 -162°; hydrogen bond N8-H···O3 1.99 Å,3.96

### C1CC[C@H]2CC[C@@H]3CNCC[C@H]3CC[C@@H]2C1

conformer,shape,energy above the lowest (kcal/mol)
1,C5 on C4 equatorial; C14 on C15 equatorial; C6 on C7 equatorial; C13 on C12 equatorial,0.00
2,differs in other angles,3.56
3,differs in other angles,5.63

### COC(CCF)(OC)OC

conformer,shape,energy above the lowest (kcal/mol)
1,C1-O2-C3-C4 -57°; O2-C3-C4-C5 -171°; C3-C4-C5-F6 -178°; O2-C3-O7-C8 57°; O2-C3-O9-C10 60°,0.00
2,C1-O2-C3-C4 60°; O2-C3-C4-C5 57°; C3-C4-C5-F6 -179°; O2-C3-O7-C8 -56°; O2-C3-O9-C10 179°,0.36
3,C1-O2-C3-C4 -140°; O2-C3-C4-C5 65°; C3-C4-C5-F6 179°; O2-C3-O7-C8 -55°; O2-C3-O9-C10 179°,1.70
4,C1-O2-C3-C4 -66°; O2-C3-C4-C5 -142°; C3-C4-C5-F6 -176°; O2-C3-O7-C8 -55°; O2-C3-O9-C10 179°,2.37

### CC(C)(C)c1cc(CCc2ccc(Br)nn2)cnn1

conformer,shape,energy above the lowest (kcal/mol)
1,C1-C2-C5-C6 -5°; C6-C7-C8-C9 -91°; C7-C8-C9-C10 53°; C8-C9-C10-C11 -107°,0.00
2,C1-C2-C5-C6 2°; C6-C7-C8-C9 -83°; C7-C8-C9-C10 -61°; C8-C9-C10-C11 100°,1.63
3,C1-C2-C5-C6 0°; C6-C7-C8-C9 -22°; C7-C8-C9-C10 -57°; C8-C9-C10-C11 -63°,2.07
4,C1-C2-C5-C6 -56°; C6-C7-C8-C9 -87°; C7-C8-C9-C10 -62°; C8-C9-C10-C11 101°,2.13
5,C1-C2-C5-C6 -179°; C6-C7-C8-C9 -22°; C7-C8-C9-C10 -57°; C8-C9-C10-C11 -63°,2.18